## Tautomers, computed (isolated molecules, 298.15 K, machine-learned potential, ±0.5 kcal/mol)

| tautomer A | tautomer B | ΔH (A to B) (kcal/mol) | ΔG (A to B) (kcal/mol) |
| --- | --- | --- | --- |
| CCC1=C(O)OC(O)C1 | CCC1CC(O)OC1=O | -24.6 | -23.9 |
| CCC1CC(OC(C)=O)=C(O)O1 | CCC1CC(OC(C)=O)C(=O)O1 | -24.6 | -24.8 |
| C=C(O)OC1=C(O)OC(CC)C1 | CCC1CC(OC(C)=O)C(=O)O1 | -53.2 | -53.6 |
| C=C(O)OC1CC(CC)OC1=O | CCC1CC(OC(C)=O)C(=O)O1 | -24.4 | -25.8 |